Enthalpies of isomers, computed (gas phase, 298.15 K):

**C6H9FN2O (±0.2 kcal/mol)**

{"isomer": "N#CCO[C@H]1CNC[C@@H]1F", "delta_h_relative_to_the_lowest_isomer_listed_kcal_per_mol": 0.0}
{"isomer": "N#CCO[C@H]1CNC[C@H]1F", "delta_h_relative_to_the_lowest_isomer_listed_kcal_per_mol": 1.8}

**C8H9N3O4S (±0.3 kcal/mol)**

{"isomer": "CS(=O)(=O)/C=C\\c1nccc([N+](=O)[O-])c1N", "delta_h_relative_to_the_lowest_isomer_listed_kcal_per_mol": 3.1}
{"isomer": "CS(=O)(=O)/C=C/c1nccc([N+](=O)[O-])c1N", "delta_h_relative_to_the_lowest_isomer_listed_kcal_per_mol": 0.0}

**C7H7NO2 (±0.2 kcal/mol)**

{"isomer": "C=CC(=O)/C=C\\[C@H](O)C#N", "delta_h_relative_to_the_lowest_isomer_listed_kcal_per_mol": 0.0}
{"isomer": "C=CC(=O)/C=C/[C@H](O)C#N", "delta_h_relative_to_the_lowest_isomer_listed_kcal_per_mol": 0.2}

**C10H14O (±0.2 kcal/mol)**

{"isomer": "CC#C[C@H]1C=CCC[C@H]1CO", "delta_h_relative_to_the_lowest_isomer_listed_kcal_per_mol": 0.0}
{"isomer": "CC#C[C@H]1C=CCC[C@@H]1CO", "delta_h_relative_to_the_lowest_isomer_listed_kcal_per_mol": 0.6}

**C3H7FOS2 (±0.3 kcal/mol)**

{"isomer": "OCCSSCF", "delta_h_relative_to_the_lowest_isomer_listed_kcal_per_mol": 0.5}
{"isomer": "C[S@](=O)CSCF", "delta_h_relative_to_the_lowest_isomer_listed_kcal_per_mol": 18.2}
{"isomer": "C[S@](=O)C[C@@H](F)S", "delta_h_relative_to_the_lowest_isomer_listed_kcal_per_mol": 15.5}
{"isomer": "OCSSCCF", "delta_h_relative_to_the_lowest_isomer_listed_kcal_per_mol": 0.0}

**C7H14N2O4S (±0.2 kcal/mol)**

{"isomer": "COC(=O)[C@H]1CC[C@H](S(N)(=O)=O)[C@H]1N", "delta_h_relative_to_the_lowest_isomer_listed_kcal_per_mol": 0.0}
{"isomer": "COC(=O)[C@H]1CC[C@@H](S(N)(=O)=O)[C@@H]1N", "delta_h_relative_to_the_lowest_isomer_listed_kcal_per_mol": 0.0}
{"isomer": "COC(=O)[C@H]1CC[C@@H](S(N)(=O)=O)[C@H]1N", "delta_h_relative_to_the_lowest_isomer_listed_kcal_per_mol": 1.5}
{"isomer": "COC(=O)[C@H]1CC[C@H](S(N)(=O)=O)[C@@H]1N", "delta_h_relative_to_the_lowest_isomer_listed_kcal_per_mol": 0.5}

**C16H30OSi (±0.3 kcal/mol)**

{"isomer": "CC[C@]12CCC[C@]13CC[C@H]3[C@@H]([Si](C)(C)C)COC2", "delta_h_relative_to_the_lowest_isomer_listed_kcal_per_mol": 5.1}
{"isomer": "CC[C@]12CCC[C@@]13CC[C@H]3[C@H]([Si](C)(C)C)COC2", "delta_h_relative_to_the_lowest_isomer_listed_kcal_per_mol": 5.5}
{"isomer": "CC[C@]12CCC[C@]13CC[C@@H]3[C@H]([Si](C)(C)C)COC2", "delta_h_relative_to_the_lowest_isomer_listed_kcal_per_mol": 2.0}
{"isomer": "CC[C@]12CCC[C@]13CC[C@@H]3[C@@H]([Si](C)(C)C)COC2", "delta_h_relative_to_the_lowest_isomer_listed_kcal_per_mol": 0.0}

**C6H6F3N5O3 (±0.7 kcal/mol)**

{"isomer": "C[C@H](C=O)[C@H](F)C(F)(F)n1nnc([N+](=O)[O-])n1", "delta_h_relative_to_the_lowest_isomer_listed_kcal_per_mol": 77.1}
{"isomer": "O=C(COC(F)(F)F)N[C@H]1Nc2[nH]nnc2O1", "delta_h_relative_to_the_lowest_isomer_listed_kcal_per_mol": 0.0}